# Bond lengths and angles, calculated (isolated molecules, atoms numbered as in the SMILES, hydrogens last)

## CC(C)[C@H]1C[C@]2([N+](=O)[O-])CCC[C@H]2CS1

bond	length (Å)
C1-C2	1.524
C2-C3	1.526
C2-C4	1.534
C4-C5	1.535
C5-C6	1.524
C6-N7	1.530
N7=O8	1.219
N7-O9	1.223
C6-C10	1.532
C10-C11	1.536
C11-C12	1.548
C12-C13	1.540
C13-C14	1.525
C14-S15	1.821
S15-C4	1.821
C13-C6	1.529

angle	value (degrees)
C1-C2-C3	110.5
C1-C2-C4	111.3
C3-C2-C4	113.1
C2-C4-C5	111.9
C2-C4-S15	110.7
C5-C4-S15	111.2
C4-C5-C6	113.5
C5-C6-N7	109.5
C5-C6-C10	116.3
C5-C6-C13	112.3
N7-C6-C10	104.9
N7-C6-C13	111.1
C10-C6-C13	102.3
C6-N7-O8	117.7

## CC(C)[C@H]1C[C@H]2[C@@H]3SCN[C@@H]3N(C)C[C@@H](N(C)C)[C@@H]21

bond	length (Å)
C1-C2	1.525
C2-C3	1.523
C2-C4	1.518
C4-C5	1.550
C5-C6	1.540
C6-C7	1.507
C7-S8	1.821
S8-C9	1.860
C9-N10	1.439
N10-C11	1.472
C11-N12	1.449
N12-C13	1.461
N12-C14	1.469
C14-C15	1.546
C15-N16	1.464
N16-C17	1.452
N16-C18	1.449
C15-C19	1.514
C19-C4	1.552
C19-C6	1.539
C11-C7	1.546

angle	value (degrees)
C1-C2-C3	110.8
C1-C2-C4	110.2
C3-C2-C4	111.7
C2-C4-C5	117.8
C2-C4-C19	120.4
C5-C4-C19	87.7
C4-C5-C6	88.3
C5-C6-C7	120.4
C5-C6-C19	88.5
C7-C6-C19	116.2
C6-C7-S8	112.5
C6-C7-C11	113.7
S8-C7-C11	104.3
C7-S8-C9	91.9

## CC(C)[C@H]1C[C@@H]2[C@H]3SCN[C@H]3N(C)C[C@H](N(C)C)[C@@H]21

bond	length (Å)
C1-C2	1.526
C2-C3	1.525
C2-C4	1.529
C4-C5	1.553
C5-C6	1.547
C6-C7	1.517
C7-S8	1.825
S8-C9	1.850
C9-N10	1.449
N10-C11	1.463
C11-N12	1.450
N12-C13	1.459
N12-C14	1.459
C14-C15	1.533
C15-N16	1.474
N16-C17	1.457
N16-C18	1.455
C15-C19	1.521
C19-C4	1.558
C19-C6	1.551
C11-C7	1.543

angle	value (degrees)
C1-C2-C3	110.2
C1-C2-C4	114.0
C3-C2-C4	109.8
C2-C4-C5	115.3
C2-C4-C19	117.1
C5-C4-C19	89.8
C4-C5-C6	89.1
C5-C6-C7	118.8
C5-C6-C19	90.2
C7-C6-C19	124.1
C6-C7-S8	111.8
C6-C7-C11	123.5
S8-C7-C11	105.1
C7-S8-C9	90.9

## CC(C)[C@H]1C[C@@H]2[C@H]3SCN[C@@H]3N(C)C[C@H](N(C)C)[C@H]21

bond	length (Å)
C1-C2	1.527
C2-C3	1.526
C2-C4	1.529
C4-C5	1.553
C5-C6	1.541
C6-C7	1.505
C7-S8	1.815
S8-C9	1.838
C9-N10	1.458
N10-C11	1.453
C11-N12	1.442
N12-C13	1.454
N12-C14	1.457
C14-C15	1.549
C15-N16	1.474
N16-C17	1.456
N16-C18	1.455
C15-C19	1.529
C19-C4	1.560
C19-C6	1.548
C11-C7	1.528

angle	value (degrees)
C1-C2-C3	109.6
C1-C2-C4	115.5
C3-C2-C4	109.1
C2-C4-C5	116.0
C2-C4-C19	118.6
C5-C4-C19	87.2
C4-C5-C6	88.9
C5-C6-C7	122.7
C5-C6-C19	88.1
C7-C6-C19	113.4
C6-C7-S8	116.2
C6-C7-C11	108.9
S8-C7-C11	103.2
C7-S8-C9	92.1

## CC(C)[C@H]1C[C@H]2C[C@H]3NCCC[C@H]3N[C@@H]2C1

bond	length (Å)
C1-C2	1.525
C2-C3	1.525
C2-C4	1.528
C4-C5	1.542
C5-C6	1.520
C6-C7	1.521
C7-C8	1.543
C8-N9	1.464
N9-C10	1.459
C10-C11	1.525
C11-C12	1.527
C12-C13	1.525
C13-N14	1.470
N14-C15	1.458
C15-C16	1.532
C16-C4	1.555
C15-C6	1.519
C13-C8	1.541

angle	value (degrees)
C1-C2-C3	109.8
C1-C2-C4	111.0
C3-C2-C4	111.5
C2-C4-C5	114.2
C2-C4-C16	114.1
C5-C4-C16	104.7
C4-C5-C6	103.9
C5-C6-C7	118.1
C5-C6-C15	101.9
C7-C6-C15	110.8
C6-C7-C8	111.4
C7-C8-N9	110.3
C7-C8-C13	111.4
N9-C8-C13	113.0

## CC(C)[C@H]1C[C@H]2C[C@@H]3NCCC[C@H]3N[C@H]2C1

bond	length (Å)
C1-C2	1.525
C2-C3	1.524
C2-C4	1.527
C4-C5	1.535
C5-C6	1.527
C6-C7	1.524
C7-C8	1.519
C8-N9	1.459
N9-C10	1.460
C10-C11	1.526
C11-C12	1.525
C12-C13	1.519
C13-N14	1.457
N14-C15	1.465
C15-C16	1.535
C16-C4	1.552
C15-C6	1.539
C13-C8	1.533

angle	value (degrees)
C1-C2-C3	110.0
C1-C2-C4	111.1
C3-C2-C4	111.6
C2-C4-C5	114.4
C2-C4-C16	113.7
C5-C4-C16	104.6
C4-C5-C6	103.9
C5-C6-C7	116.4
C5-C6-C15	102.5
C7-C6-C15	113.6
C6-C7-C8	112.3
C7-C8-N9	110.2
C7-C8-C13	110.0
N9-C8-C13	113.4